Calculated conformers (isolated molecules, atoms numbered as in the SMILES, hydrogens last, machine-learned potential, ±0.4 kJ/mol):

C=C[C@H](S/C=C/[C@@H]1CO1)C(N)=O

conformer,shape,energy above the lowest (kJ/mol)
1,C1-C2-C3-S4 -120°; C2-C3-S4-C5 -179°; C3-S4-C5-C6 -169°; C5-C6-C7-C8 -155°; C2-C3-C10-N11 76°,0.0
2,C1-C2-C3-S4 -109°; C2-C3-S4-C5 66°; C3-S4-C5-C6 144°; C5-C6-C7-C8 -151°; C2-C3-C10-N11 178°,0.5
3,C1-C2-C3-S4 120°; C2-C3-S4-C5 167°; C3-S4-C5-C6 -147°; C5-C6-C7-C8 68°; C2-C3-C10-N11 90°,2.5
4,C1-C2-C3-S4 -5°; C2-C3-S4-C5 168°; C3-S4-C5-C6 -150°; C5-C6-C7-C8 68°; C2-C3-C10-N11 104°,2.8
5,C1-C2-C3-S4 -119°; C2-C3-S4-C5 -179°; C3-S4-C5-C6 -147°; C5-C6-C7-C8 -39°; C2-C3-C10-N11 75°,8.0

C=C[C@H](S/C=C\[C@H]1CO1)C(N)=O

conformer,shape,energy above the lowest (kJ/mol)
1,C1-C2-C3-S4 0°; C2-C3-S4-C5 172°; C3-S4-C5-C6 152°; C5-C6-C7-C8 146°; C2-C3-C10-N11 95°,0.0
2,C1-C2-C3-S4 -108°; C2-C3-S4-C5 67°; C3-S4-C5-C6 148°; C5-C6-C7-C8 146°; C2-C3-C10-N11 179°,1.4
3,C1-C2-C3-S4 -7°; C2-C3-S4-C5 166°; C3-S4-C5-C6 137°; C5-C6-C7-C8 -116°; C2-C3-C10-N11 111°; hydrogen bond N11-H···O9 2.09 Å,3.3
4,C1-C2-C3-S4 -117°; C2-C3-S4-C5 -178°; C3-S4-C5-C6 136°; C5-C6-C7-C8 -119°; C2-C3-C10-N11 85°; hydrogen bond N11-H···O9 2.14 Å,3.8
5,C1-C2-C3-S4 -119°; C2-C3-S4-C5 -179°; C3-S4-C5-C6 177°; C5-C6-C7-C8 81°; C2-C3-C10-N11 77°,7.3

C=C[C@H](S/C=C\[C@@H]1CO1)C(N)=O

conformer,shape,energy above the lowest (kJ/mol)
1,C1-C2-C3-S4 -108°; C2-C3-S4-C5 -167°; C3-S4-C5-C6 -59°; C5-C6-C7-C8 177°; C2-C3-C10-N11 -127°; hydrogen bond N11-H···O9 2.06 Å,0.0
2,C1-C2-C3-S4 -16°; C2-C3-S4-C5 -65°; C3-S4-C5-C6 -138°; C5-C6-C7-C8 118°; C2-C3-C10-N11 152°; hydrogen bond N11-H···O9 2.09 Å,1.5
3,C1-C2-C3-S4 -1°; C2-C3-S4-C5 171°; C3-S4-C5-C6 175°; C5-C6-C7-C8 -149°; C2-C3-C10-N11 98°,2.0
4,C1-C2-C3-S4 -12°; C2-C3-S4-C5 -67°; C3-S4-C5-C6 180°; C5-C6-C7-C8 -86°; C2-C3-C10-N11 166°,6.2
5,C1-C2-C3-S4 -109°; C2-C3-S4-C5 -66°; C3-S4-C5-C6 159°; C5-C6-C7-C8 -64°; C2-C3-C10-N11 -159°,6.2

C=C[C@H](S/C=C/[C@@H]1CO1)c1ccccc1

conformer,shape,energy above the lowest (kJ/mol)
1,C1-C2-C3-S4 -113°; C2-C3-S4-C5 62°; C3-S4-C5-C6 146°; C5-C6-C7-C8 -152°; C2-C3-C10-C11 -119°,0.0
2,C1-C2-C3-S4 -110°; C2-C3-S4-C5 -170°; C3-S4-C5-C6 134°; C5-C6-C7-C8 69°; C2-C3-C10-C11 -121°,3.3
3,C1-C2-C3-S4 -113°; C2-C3-S4-C5 62°; C3-S4-C5-C6 149°; C5-C6-C7-C8 72°; C2-C3-C10-C11 -121°,3.3
4,C1-C2-C3-S4 6°; C2-C3-S4-C5 -177°; C3-S4-C5-C6 -145°; C5-C6-C7-C8 -155°; C2-C3-C10-C11 -121°,5.1
5,C1-C2-C3-S4 1°; C2-C3-S4-C5 176°; C3-S4-C5-C6 -177°; C5-C6-C7-C8 64°; C2-C3-C10-C11 -122°,7.4

C=C[C@H](S/C=C/[C@H]1CO1)c1cccs1

conformer,shape,energy above the lowest (kJ/mol)
1,C1-C2-C3-S4 -109°; C2-C3-S4-C5 -171°; C3-S4-C5-C6 -140°; C5-C6-C7-C8 153°; C2-C3-C10-C11 -123°,0.0
2,C1-C2-C3-S4 -113°; C2-C3-S4-C5 62°; C3-S4-C5-C6 150°; C5-C6-C7-C8 -65°; C2-C3-C10-C11 -119°,1.4
3,C1-C2-C3-S4 -113°; C2-C3-S4-C5 60°; C3-S4-C5-C6 -147°; C5-C6-C7-C8 -70°; C2-C3-C10-C11 -115°,3.2
4,C1-C2-C3-S4 -108°; C2-C3-S4-C5 -174°; C3-S4-C5-C6 141°; C5-C6-C7-C8 -68°; C2-C3-C10-C11 -115°,3.5
5,C1-C2-C3-S4 2°; C2-C3-S4-C5 -72°; C3-S4-C5-C6 -177°; C5-C6-C7-C8 -65°; C2-C3-C10-C11 23°,4.7

C=C[C@H](S/C=C/[C@@H]1CO1)c1cccs1

conformer,shape,energy above the lowest (kJ/mol)
1,C1-C2-C3-S4 -113°; C2-C3-S4-C5 61°; C3-S4-C5-C6 144°; C5-C6-C7-C8 -152°; C2-C3-C10-C11 -121°,0.0
2,C1-C2-C3-S4 125°; C2-C3-S4-C5 172°; C3-S4-C5-C6 -155°; C5-C6-C7-C8 65°; C2-C3-C10-C11 -99°,2.3
3,C1-C2-C3-S4 -116°; C2-C3-S4-C5 -67°; C3-S4-C5-C6 150°; C5-C6-C7-C8 74°; C2-C3-C10-C11 -18°,3.8
4,C1-C2-C3-S4 -111°; C2-C3-S4-C5 62°; C3-S4-C5-C6 -152°; C5-C6-C7-C8 66°; C2-C3-C10-C11 58°,4.5
5,C1-C2-C3-S4 -110°; C2-C3-S4-C5 -174°; C3-S4-C5-C6 141°; C5-C6-C7-C8 68°; C2-C3-C10-C11 72°,5.2